Enthalpies of homolysis (calculated, gas phase, 298.15 K, ±0.6 kcal/mol)

C=CCNc1cccc(C(C)=O)c1

bond	radicals formed	enthalpy of homolysis (kcal/mol)
C-H	C=CCNc1cc[c]c(C(C)=O)c1 + hydrogen atom, [H]	112.9
C-H	C=CCNc1[c]ccc(C(C)=O)c1 + hydrogen atom, [H]	112.6
C-H	C=CCNc1c[c]cc(C(C)=O)c1 + hydrogen atom, [H]	112.4
C-H	C=CCNc1[c]c(C(C)=O)ccc1 + hydrogen atom, [H]	112.1
C-H	[CH]=CCNc1cccc(C(C)=O)c1 + hydrogen atom, [H]	111.4
C-H	C=[C]CNc1cccc(C(C)=O)c1 + hydrogen atom, [H]	108.1
C-N	C=CC[NH] + CC(=O)c1c[c]ccc1	101.6
C-C	C=CCNc1c[c]ccc1 + acetyl radical, C[C]=O	98.1
C-H	[CH2]C(=O)c1cccc(NCC=C)c1 + hydrogen atom, [H]	96.6
C-C	vinyl radical, [CH]=C + [CH2]Nc1cccc(C(C)=O)c1	91.5
N-H	C=CC[N]c1cccc(C(C)=O)c1 + hydrogen atom, [H]	89.5
C-C	C=CCNc1cccc([C]=O)c1 + methyl radical, [CH3]	84.9
C-H	C=C[CH]Nc1cccc(C(C)=O)c1 + hydrogen atom, [H]	77.4
C-N	allyl radical, [CH2]C=C + CC(=O)c1cccc([NH])c1	59.2

C=CCNc1cccc(C(C)C)c1

bond	radicals formed	enthalpy of homolysis (kcal/mol)
C-H	C=CCNc1cc[c]c(C(C)C)c1 + hydrogen atom, [H]	113.3
C-H	C=CCNc1[c]ccc(C(C)C)c1 + hydrogen atom, [H]	113.1
C-H	C=CCNc1c[c]cc(C(C)C)c1 + hydrogen atom, [H]	112.2
C-H	C=CCNc1[c]c(C(C)C)ccc1 + hydrogen atom, [H]	112.0
C-H	[CH]=CCNc1cccc(C(C)C)c1 + hydrogen atom, [H]	111.7
C-H	C=[C]CNc1cccc(C(C)C)c1 + hydrogen atom, [H]	108.0
C-H	[CH2]C(C)c1cccc(NCC=C)c1 + hydrogen atom, [H]	101.6
C-N	C=CC[NH] + CC(C)c1c[c]ccc1	100.9
C-C	C=CCNc1c[c]ccc1 + isopropyl radical, C[CH]C	100.7
C-C	vinyl radical, [CH]=C + [CH2]Nc1cccc(C(C)C)c1	91.7
N-H	C=CC[N]c1cccc(C(C)C)c1 + hydrogen atom, [H]	89.2
C-H	C=CCNc1cccc([C](C)C)c1 + hydrogen atom, [H]	86.9
C-H	C=C[CH]Nc1cccc(C(C)C)c1 + hydrogen atom, [H]	77.3
C-C	C=CCNc1cccc([CH]C)c1 + methyl radical, [CH3]	77.2
C-N	allyl radical, [CH2]C=C + CC(C)c1cccc([NH])c1	58.4

C=CCNc1cccc(C(F)(F)F)c1

bond	radicals formed	enthalpy of homolysis (kcal/mol)
C-F	C=CCNc1cccc([C](F)F)c1 + fluorine atom, [F]	119.6
C-H	C=CCNc1cc[c]c(C(F)(F)F)c1 + hydrogen atom, [H]	115.2
C-H	C=CCNc1[c]c(C(F)(F)F)ccc1 + hydrogen atom, [H]	114.0
C-H	C=CCNc1[c]ccc(C(F)(F)F)c1 + hydrogen atom, [H]	113.1
C-H	C=CCNc1c[c]cc(C(F)(F)F)c1 + hydrogen atom, [H]	113.0
C-H	[CH]=CCNc1cccc(C(F)(F)F)c1 + hydrogen atom, [H]	111.7
C-C	C=CCNc1c[c]ccc1 + F[C](F)F	110.9
C-H	C=[C]CNc1cccc(C(F)(F)F)c1 + hydrogen atom, [H]	108.4
C-N	C=CC[NH] + FC(F)(F)c1c[c]ccc1	102.2
C-C	vinyl radical, [CH]=C + [CH2]Nc1cccc(C(F)(F)F)c1	92.0
N-H	C=CC[N]c1cccc(C(F)(F)F)c1 + hydrogen atom, [H]	90.6
C-H	C=C[CH]Nc1cccc(C(F)(F)F)c1 + hydrogen atom, [H]	77.9
C-N	allyl radical, [CH2]C=C + [NH]c1cccc(C(F)(F)F)c1	60.1